## Bond dissociation enthalpies of CS(=O)CS(C)=O (computed, isolated molecules, 298.15 K, machine-learned potential, ±0.019 eV)

bond	radicals formed	bond dissociation enthalpy (eV)
C-S	C[S]=O + [CH2]S(C)=O	2.243
C-S	methyl radical, [CH3] + CS(=O)C[S]=O	2.364
C-H	CS(=O)[CH]S(C)=O + hydrogen atom, [H]	4.236
C-H	[CH2]S(=O)CS(C)=O + hydrogen atom, [H]	4.384